Conformers, computed (isolated molecules, atoms numbered as in the SMILES, hydrogens last, machine-learned potential, ±0.1 kcal/mol)

**C[C@@]1(/C=N/O)[C@@]2(Br)CCOC[C@@]12CO**

conformer: shape, energy above the lowest (kcal/mol)
- 1: C1-C2-C3-N4 -96°; C3-N4-O5-H19 179°; C11-C12-C13-O14 63°; C12-C13-O14-H28 72°; hydrogen bond O14-H···N4 2.10 Å, 0.00
- 2: C1-C2-C3-N4 75°; C3-N4-O5-H19 -179°; C11-C12-C13-O14 -66°; C12-C13-O14-H28 -71°, 3.61
- 3: C1-C2-C3-N4 -92°; C3-N4-O5-H19 180°; C11-C12-C13-O14 -61°; C12-C13-O14-H28 -165°, 3.74
- 4: C1-C2-C3-N4 72°; C3-N4-O5-H19 -178°; C11-C12-C13-O14 62°; C12-C13-O14-H28 -176°, 4.78

**C[C@@]1(/C=N/O)[C@]2(Br)CCOC[C@@]12CO**

- 1: C1-C2-C3-N4 -79°; C3-N4-O5-H19 180°; C11-C12-C13-O14 86°; C12-C13-O14-H28 69°; hydrogen bond O14-H···N4 2.07 Å, 0.00
- 2: C1-C2-C3-N4 117°; C3-N4-O5-H19 178°; C11-C12-C13-O14 94°; C12-C13-O14-H28 -170°, 0.72
- 3: C1-C2-C3-N4 116°; C3-N4-O5-H19 179°; C11-C12-C13-O14 -40°; C12-C13-O14-H28 18°; hydrogen bond O14-H···O10 1.79 Å, 1.65

**C[C@@]1(/C=N\O)[C@@]2(Br)CCOC[C@@]12CO**

- 1: C1-C2-C3-N4 -71°; C3-N4-O5-H19 176°; C11-C12-C13-O14 53°; C12-C13-O14-H28 62°; hydrogen bond O14-H···O5 1.99 Å, 0.00
- 2: C1-C2-C3-N4 71°; C3-N4-O5-H19 177°; C11-C12-C13-O14 -67°; C12-C13-O14-H28 -71°, 2.45
- 3: C1-C2-C3-N4 -65°; C3-N4-O5-H19 177°; C11-C12-C13-O14 57°; C12-C13-O14-H28 58°; hydrogen bond O14-H···O5 2.01 Å, 3.42
- 4: C1-C2-C3-N4 71°; C3-N4-O5-H19 177°; C11-C12-C13-O14 63°; C12-C13-O14-H28 -175°, 3.64

**C[C@@]1(/C=N\O)[C@@]2(Br)CCOC[C@]12CO**

- 1: C1-C2-C3-N4 -80°; C3-N4-O5-H19 -178°; C11-C12-C13-O14 -84°; C12-C13-O14-H28 -31°; hydrogen bond O14-H···O5 2.09 Å, 0.00
- 2: C1-C2-C3-N4 -78°; C3-N4-O5-H19 -178°; C11-C12-C13-O14 -81°; C12-C13-O14-H28 -32°; hydrogen bond O14-H···O5 2.11 Å, 1.73
- 3: C1-C2-C3-N4 -90°; C3-N4-O5-H19 -180°; C11-C12-C13-O14 43°; C12-C13-O14-H28 -23°; hydrogen bond O14-H···O10 1.81 Å, 1.86
- 4: C1-C2-C3-N4 -100°; C3-N4-O5-H19 180°; C11-C12-C13-O14 -89°; C12-C13-O14-H28 162°, 3.57
- 5: C1-C2-C3-N4 64°; C3-N4-O5-H19 177°; C11-C12-C13-O14 -93°; C12-C13-O14-H28 70°, 3.57

**C[C@@]1(/C=N\O)CC[C@H](Br)N1**

- 1: C1-C2-C3-N4 -71°; C3-N4-O5-H15 -178°; hydrogen bond N10-H···O5 2.12 Å, 0.00
- 2: C1-C2-C3-N4 68°; C3-N4-O5-H15 179°, 0.99

**C[C@@]1(/C=N/O)CC[C@@H](/C=N/O)C1**

- 1: C1-C2-C3-N4 122°; C3-N4-O5-H17 -180°; C7-C8-C9-N10 -123°; C9-N10-O11-H24 180°, 0.00
- 2: C1-C2-C3-N4 122°; C3-N4-O5-H17 179°; C7-C8-C9-N10 121°; C9-N10-O11-H24 -180°, 0.47
- 3: C1-C2-C3-N4 -125°; C3-N4-O5-H17 -179°; C7-C8-C9-N10 115°; C9-N10-O11-H24 -179°, 0.47
- 4: C1-C2-C3-N4 2°; C3-N4-O5-H17 180°; C7-C8-C9-N10 -122°; C9-N10-O11-H24 180°, 0.64
- 5: C1-C2-C3-N4 -119°; C3-N4-O5-H17 179°; C7-C8-C9-N10 -119°; C9-N10-O11-H24 180°, 0.80